## Computed acidities (isolated molecules, 298.15 K, machine-learned potential, ±0.5 kcal/mol)

### CC(=O)OCC(=O)CCCO

ion formed,atom,deprotonation enthalpy (kcal/mol)
CC(=O)OCC(=O)[CH-]CCO,C,348.8
CC(=O)O[CH-]C(=O)CCCO,C,349.3
[CH2-]C(=O)OCC(=O)CCCO,C,361.2

### C#CCN=C(CC1CCC1)OC

ion formed,atom,deprotonation enthalpy (kcal/mol)
[C-]#CCN=C(CC1CCC1)OC,C,373.2

### NC(=O)CC(N)CCc1ccccc1

ion formed,atom,deprotonation enthalpy (kcal/mol)
[NH-]C(=O)CC(N)CCc1ccccc1,N,356.2
NC(=O)[CH-]C(N)CCc1ccccc1,C,367.0

### CC1CC1C(=O)O

ion formed,atom,deprotonation enthalpy (kcal/mol)
CC1CC1C(=O)[O-],O,346.1
CC1C[C-]1C(=O)O,C,381.7

### N#CC1CC(Br)C(=O)O1

ion formed,atom,deprotonation enthalpy (kcal/mol)
N#CC1C[C-](Br)C(=O)O1,C,345.1
N#C[C-]1CC(Br)C(=O)O1,C,353.4

### CN(CCl)C(=O)CC#N

ion formed,atom,deprotonation enthalpy (kcal/mol)
CN(CCl)C(=O)[CH-]C#N,C,336.5